Computed reaction thermochemistry (isolated molecules, 298.15 K, ±0.03 eV):

reaction,reaction enthalpy (eV),Gibbs energy of reaction (eV)
CC(C)c1cccc(NCF)c1 + O[N+](=O)[O-] = CC(C)c1ccc([N+](=O)[O-])c(NCF)c1 + O,-1.387,-1.311
CC(C)c1cccc(NCF)c1 + ClCl = CC(CCl)c1cccc(NCF)c1 + Cl,-1.252,-1.228
CC(C)c1cccc(NCF)c1 + ClCl = CC(C)c1cc(NCF)ccc1Cl + Cl,-1.261,-1.220
CC(C)c1cccc(NCF)c1 + C = CC + CCc1cccc(NCF)c1,0.168,0.114
CC(C)c1cccc(NCF)c1 + ClCl = CC(C)c1cccc(NC(F)Cl)c1 + Cl,-1.262,-1.239
CC(C)c1cccc(NCF)c1 + ClCl = CC(C)c1cc(Cl)cc(NCF)c1 + Cl,-1.291,-1.265
CC(C)c1cccc(NCF)c1 + O[N+](=O)[O-] = CC(C)c1cccc(NCF)c1[N+](=O)[O-] + O,-1.220,-1.130
CS(=O)(=O)C1CC(CO)CO1 = C=C1COC(S(C)(=O)=O)C1 + O,0.417,-0.115
CS(=O)(=O)C1CC(CO)CO1 + C = CC1COC(S(C)(=O)=O)C1 + CO,0.257,0.125
CS(=O)(=O)C1CC(CO)CO1 + ClCl = CS(=O)(=O)C1CC(CO)C(Cl)O1 + Cl,-1.406,-1.421
CS(=O)(=O)C1CC(CO)CO1 + ClCl = CS(=O)(=O)C1CC(Cl)(CO)CO1 + Cl,-1.372,-1.369
CS(=O)(=O)C1CC(CO)CO1 = CS(=O)(=O)C1CC(C=O)CO1 + [H][H],0.782,0.362